**Electron affinities of radicals (computed, gas phase, 298.15 K, ±0.5 kcal/mol)**

| radical | anion | electron affinity (kcal/mol) |
| --- | --- | --- |
| C=CCCCO[O] | C=CCCCO[O-] | 31.6 |
| N#CC=CC([NH])O | N#CC=CC([NH-])O | 50.4 |
| C=NC(=O)C[CH]C(=O)O | C=NC(=O)C[CH-]C(=O)O | 52.3 |
| N#Cc1cscc1C[O] | N#Cc1cscc1C[O-] | 58.2 |
| N#CC=CC(N)[O] | N#CC=CC(N)[O-] | 67.4 |
| COC(O)CB([O])O | COC(O)CB([O-])O | 69.7 |
| C=NC(=O)[CH]CC(=O)O | C=NC(=O)[CH-]CC(=O)O | 70.6 |
| C=NC(=O)CCC([O])=O | C=NC(=O)CCC(=O)[O-] | 87.8 |